# Electron affinities of radicals (calculated, isolated molecules, 298.15 K, from a machine-learned potential, ±0.6 kcal/mol)

radical: anion, electron affinity (kcal/mol)
[CH2]C(=O)NC1CCCCC1N(C)C: [CH2-]C(=O)NC1CCCCC1N(C)C, 35.3
[CH2]C(=O)NC1CCCCC1OC(C)=O: [CH2-]C(=O)NC1CCCCC1OC(C)=O, 41.0
[CH2]C(=O)OC1CCCCC1Br: [CH2-]C(=O)OC1CCCCC1Br, 47.8
[CH2]C(=O)OC1CCCCC1NC(C)=O: [CH2-]C(=O)OC1CCCCC1NC(C)=O, 54.5
CC(=O)[N]C1CCCCC1N(C)C: CC(=O)[N-]C1CCCCC1N(C)C, 61.8
CC(=O)[N]C1CCCCC1OC(C)=O: CC(=O)[N-]C1CCCCC1OC(C)=O, 68.5